Calculated tautomers (gas phase, 298.15 K, from a machine-learned potential, ±0.02 eV)

tautomer A	tautomer B	ΔH (A to B) (eV)	ΔG (A to B) (eV)
CN(C)C1C=C(O)N(Br)C1	CN(C)C1CC(=O)N(Br)C1	-0.945	-0.937
O=C(O)C(Cc1ccccc1)=NO	O=NC(Cc1ccccc1)C(=O)O	0.819	0.784
COC=C(O)OCS	COCC(=O)OCS	-1.074	-1.053
O=C(N=c1cn[nH][nH]1)Nc1ccccc1	O=C(Nc1ccccc1)Nc1cnn[nH]1	-0.569	-0.602
OC(=Nc1cn[nH]n1)Nc1ccccc1	O=C(Nc1ccccc1)Nc1cnn[nH]1	-0.178	-0.202
OC(=Nc1ccccc1)Nc1cnn[nH]1	O=C(Nc1ccccc1)Nc1cnn[nH]1	-0.546	-0.547
OC(=Nc1ccccc1)N=c1cn[nH][nH]1	O=C(Nc1ccccc1)Nc1cnn[nH]1	-1.186	-1.216
C=C(O)OCC#CCC(C)(C)C	CC(=O)OCC#CCC(C)(C)C	-1.119	-1.151
OC=CC=CC(O)=CC(F)(F)F	O=CCC=CC(=O)CC(F)(F)F	-0.436	-0.455
O=C(C=CC=CO)CC(F)(F)F	O=CCC=CC(=O)CC(F)(F)F	-0.067	-0.078
O=CCC=CC(O)=CC(F)(F)F	O=CCC=CC(=O)CC(F)(F)F	-0.313	-0.320
O=CC=CCC(O)=CC(F)(F)F	O=CCC=CC(=O)CC(F)(F)F	-0.383	-0.387
CC(O)=NCC(C)(C)[N+](=O)[O-]	CC(=O)NCC(C)(C)[N+](=O)[O-]	-0.585	-0.602
C=C(O)NCC(C)(C)[N+](=O)[O-]	CC(=O)NCC(C)(C)[N+](=O)[O-]	-1.181	-1.206
CC(C)=C1C=CC=C(C(=O)O)N1	CC(C)c1cccc(C(=O)O)n1	-0.956	-0.901
CC(C)=C1NC(CO)=CO1	CC(C)c1nc(CO)co1	-1.050	-1.023
COc1coc(=O)[nH]1	COc1coc(O)n1	0.351	0.370
CCC=C(O)CCl	CCCC(=O)CCl	-0.372	-0.377
CCCC(O)=CCl	CCCC(=O)CCl	-0.267	-0.287
C=C(O)C1=CC(=C(C)C)NC(SC)=N1	CSc1nc(C(C)=O)cc(C(C)C)n1	-1.146	-1.124
C=C(C)C1=CC(C(=C)O)N=C(SC)N1	CSc1nc(C(C)=O)cc(C(C)C)n1	-1.632	-1.643
C=C(O)c1cc(C(C)C)nc(SC)n1	CSc1nc(C(C)=O)cc(C(C)C)n1	-0.308	-0.342
C=C(C)C1=CC(=C(C)O)NC(SC)=N1	CSc1nc(C(C)=O)cc(C(C)C)n1	-1.195	-1.163